## Computed reaction thermochemistry (gas phase, 298.15 K, machine-learned potential, ±0.03 eV)

{"reaction": "CC1CC1C=CC#N + methane, C → C=CC1CC1C + acetonitrile, CC#N", "reaction_enthalpy_ev": 0.240}
{"reaction": "CC1CC1C=COC(F)(F)F + hydrogen, [H][H] → CC(C)CC=COC(F)(F)F", "reaction_enthalpy_ev": -1.528}
{"reaction": "CC=CC1CC1Cl + chlorine, ClCl → CC=CC1C(Cl)C1Cl + hydrogen chloride, Cl", "reaction_enthalpy_ev": -1.143}
{"reaction": "CC=CC1CC1[N+](=O)[O-] + hydrogen bromide, Br → CCC(Br)C1CC1[N+](=O)[O-]", "reaction_enthalpy_ev": -0.713}